# Reaction thermochemistry (calculated, gas phase, 298.15 K, ±2 kJ/mol)

| reaction | type | reaction enthalpy (kJ/mol) |
| --- | --- | --- |
| CNc1conn1 + O[N+](=O)[O-] (nitric acid) → CNc1nnoc1[N+](=O)[O-] + O (water) | nitration of the aromatic ring with nitric acid | -99 |
| CNc1conn1 + ClCl (chlorine) → CNc1nnoc1Cl + Cl (hydrogen chloride) | chlorination of the aromatic ring | -99 |
| O=C(O)C1=CCC1 + Br (hydrogen bromide) → O=C(O)C1(Br)CCC1 | addition of hydrogen bromide to the C=C bond | -72 |
| O=C(O)C1=CCC1 → C1=CCC1 + O=C=O (carbon dioxide) | loss of carbon dioxide | -14 |
| CC(CS)CC(N)=O + ClCl (chlorine) → CC(Cl)(CS)CC(N)=O + Cl (hydrogen chloride) | chlorination of a saturated carbon | -140 |
| CC(CS)CC(N)=O + ClCl (chlorine) → CC(CS)C(Cl)C(N)=O + Cl (hydrogen chloride) | chlorination of a saturated carbon | -120 |
| [N-]=[N+]=CC1CC1 + C (methane) → C=[N+]=[N-] (diazomethane) + CC1CC1 (methylcyclopropane) | exchange of groups with methane | 15 |
| [N-]=[N+]=CC1CC1 + [H][H] (hydrogen) → CCCC=[N+]=[N-] | opening of the three-membered ring with hydrogen | -149 |